Computed bonds broken and formed (isolated molecules, 298.15 K, bond dissociation enthalpies in kJ/mol, ±2 kJ/mol)

O=CN(CCl)CCC(=O)O + N → NCl + CN(C=O)CCC(=O)O: ΔH 131.3 kJ/mol
  broken: Cl-C in O=CN(CCl)CCC(=O)O 332.8, N-H in N 448.6
  formed: Cl-N in NCl 256.4, C-H in CN(C=O)CCC(=O)O 393.7

CC(=O)OOC(=O)CCc1ccccc1 + BrBr → CC(=O)OOC(=O)CBr + BrCc1ccccc1: ΔH 2.3 kJ/mol
  broken: C-C in CC(=O)OOC(=O)CCc1ccccc1 314.6, Br-Br in BrBr 192.5
  formed: C-Br in CC(=O)OOC(=O)CBr 260.0, C-Br in BrCc1ccccc1 244.8

C=Cc1nc([N+](=O)[O-])c[nH]1 + Br → C=Cc1nc(Br)c[nH]1 + O=[NH+][O-]: ΔH 32.4 kJ/mol
  broken: C-N in C=Cc1nc([N+](=O)[O-])c[nH]1 318.1, Br-H in Br 364.7
  formed: C-Br in C=Cc1nc(Br)c[nH]1 355.9, N-H in O=[NH+][O-] 294.5

OC(O)(CCCl)Cc1ccccc1 + Cl → OC(O)(Cl)Cc1ccccc1 + CCCl: ΔH 22.5 kJ/mol
  broken: C-C in OC(O)(CCCl)Cc1ccccc1 375.9, Cl-H in Cl 431.1
  formed: C-Cl in OC(O)(Cl)Cc1ccccc1 359.8, C-H in CCCl 424.7